Conformers of NN[C@@H]1C[C@@H]2CSC[C@@H](CO)[C@H]2C[C@H]1NCOc1cnc[nH]1, computed (gas phase, atoms numbered as in the SMILES, hydrogens last, from a machine-learned potential, ±0.004 eV)

| conformer | shape | relative energy (eV) |
| --- | --- | --- |
| 1 | H23-N1-N2-C3 -86°; N1-N2-C3-C4 -67°; C8-C9-C10-O11 -147°; C9-C10-O11-H37 -178°; C13-C14-N15-C16 -68°; N2 on C3 equatorial; C6 on C5 equatorial; C9 on C12 equatorial; N15 on C14 equatorial; C4 on C5 equatorial; C10 on C9 axial; C13 on C12 equatorial | 0.000 |
| 2 | H23-N1-N2-C3 82°; N1-N2-C3-C4 -159°; C8-C9-C10-O11 -146°; C9-C10-O11-H37 -177°; C13-C14-N15-C16 -77°; N2 on C3 equatorial; C6 on C5 equatorial; C9 on C12 equatorial; N15 on C14 equatorial; C4 on C5 equatorial; C10 on C9 axial; C13 on C12 equatorial | 0.038 |
| 3 | H23-N1-N2-C3 -85°; N1-N2-C3-C4 -69°; C8-C9-C10-O11 -47°; C9-C10-O11-H37 84°; C13-C14-N15-C16 -67°; N2 on C3 equatorial; C6 on C5 equatorial; C9 on C12 equatorial; N15 on C14 equatorial; C4 on C5 equatorial; C10 on C9 axial; C13 on C12 equatorial | 0.051 |
| 4 | H23-N1-N2-C3 87°; N1-N2-C3-C4 -79°; C8-C9-C10-O11 -143°; C9-C10-O11-H37 -156°; C13-C14-N15-C16 89°; N2 on C3 equatorial; C6 on C5 equatorial; C9 on C12 equatorial; N15 on C14 equatorial; C4 on C5 equatorial; C10 on C9 axial; C13 on C12 equatorial | 0.070 |
| 5 | H23-N1-N2-C3 142°; N1-N2-C3-C4 -170°; C8-C9-C10-O11 -153°; C9-C10-O11-H37 68°; C13-C14-N15-C16 -85°; N2 on C3 equatorial; C6 on C5 equatorial; C9 on C12 equatorial; N15 on C14 equatorial; C4 on C5 equatorial; C10 on C9 axial; C13 on C12 equatorial | 0.146 |